## Calculated geometry (isolated molecules, Å, at the energy minimum)

41
C13H27N
H -0.214 -2.909 -0.659
C 0.781 2.366 -0.274
H -0.431 1.890 2.148
H 0.419 -2.064 -2.056
H -3.400 -1.516 -2.319
H 1.050 1.777 3.108
H 2.419 -2.528 -0.911
C -0.496 -0.750 -0.606
H -1.966 -2.536 -2.233
C 0.614 2.190 2.196
H -3.771 0.358 -0.752
C -2.022 -0.916 -0.770
H -0.378 -0.989 1.403
H 2.136 0.002 -1.080
C 2.157 -0.525 -0.122
H -2.125 -2.799 0.336
H 2.934 3.147 1.281
C -2.608 -1.822 0.313
N -0.171 -0.260 0.735
H 3.307 1.554 1.939
C 1.237 0.155 0.902
H -3.669 -1.985 0.122
C 1.368 1.693 0.964
H -2.352 1.104 -1.489
H 0.663 3.278 2.261
H 0.907 3.448 -0.199
H -2.445 0.939 0.270
H -1.859 -0.918 -2.936
C 2.841 2.075 1.100
H -0.204 0.042 -1.300
C -2.324 -1.511 -2.145
H 1.549 -0.210 1.887
C -2.687 0.457 -0.676
H 3.407 1.841 0.198
H 3.187 -0.491 0.232
H 1.275 2.040 -1.190
H 1.664 -2.447 0.665
H -2.520 -1.366 1.299
C 0.315 -2.007 -0.971
C 1.701 -1.965 -0.316
H -0.285 2.157 -0.358

Structure: CC(C)(C)[C@@H]1CCC[C@@H](C(C)(C)C)N1

28
C12H15F
H 1.758 1.097 1.861
H 1.382 -3.728 -1.386
C -1.620 -2.502 -2.352
C 0.584 -1.825 -0.810
C 0.549 -3.045 -1.474
H -2.414 -0.596 -1.766
H -2.484 -2.760 -2.950
H 0.273 1.544 3.789
H 1.607 0.797 -0.802
C 0.754 1.489 1.684
C -0.481 -0.925 -0.905
C 0.669 1.349 -0.699
F 1.191 3.240 3.232
C 0.786 2.366 0.429
H 1.674 2.991 0.373
C -0.556 -3.388 -2.249
C -0.197 0.324 1.328
H -0.584 -4.337 -2.765
C -1.580 -1.282 -1.683
C -0.435 0.405 -0.202
H -1.146 0.407 1.863
H -1.391 0.904 -0.372
C 0.307 2.211 2.927
H -0.678 2.658 2.780
H 0.236 -0.635 1.608
H 0.434 1.786 -1.669
H 1.449 -1.572 -0.210
H -0.087 3.026 0.421

Structure: FC[C@@H]1CC[C@@H](c2ccccc2)C1

28
C12H15F
C -0.216 -0.009 -2.060
C 1.063 -1.054 -3.816
H -0.663 -1.675 1.112
H -1.560 -0.331 0.410
H 1.443 -0.408 0.885
H -0.252 1.918 -0.074
H -2.108 0.767 3.894
C 0.442 1.475 0.641
C 0.742 -0.375 -1.111
C -0.732 0.140 2.351
H -0.912 2.316 2.135
H -0.812 -0.052 -4.117
H 2.899 -1.975 -3.196
F -2.621 -1.040 3.185
C 2.024 -1.423 -2.883
C -0.682 -0.592 1.009
H -1.096 0.542 -1.752
C 0.574 -0.024 0.342
H -2.796 0.731 2.254
H -0.092 -0.386 3.063
C -0.059 -0.344 -3.399
H 0.621 1.796 2.798
C -2.113 0.231 2.944
C 1.861 -1.083 -1.543
H 2.613 -1.375 -0.821
H 1.185 -1.316 -4.857
C -0.143 1.544 2.065
H 1.389 2.003 0.543

Structure: FC[C@@H]1CC[C@H](c2ccccc2)C1

30
C14H13NO2
H -0.350 1.289 2.230
C 1.166 0.904 -2.004
N -1.448 -1.954 0.374
C 0.116 0.075 -1.612
C -1.150 0.623 -1.456
C -1.375 1.976 -1.687
C 0.091 -0.697 1.578
H 1.778 2.891 -2.532
C 0.422 0.541 2.120
C -2.077 -1.448 -0.885
H 0.781 -2.634 0.978
H 2.155 0.481 -2.114
C 0.957 2.256 -2.235
C 2.717 -0.177 2.315
C 1.735 0.794 2.491
H -3.264 -3.080 0.065
H -1.755 -1.993 -1.763
H 1.992 1.757 2.908
H 3.123 -2.169 1.633
C -2.900 -2.069 0.160
H 0.302 -0.968 -1.403
H -2.373 2.369 -1.554
H 3.740 0.024 2.597
H -3.499 -1.379 0.736
C 2.369 -1.407 1.771
C 1.055 -1.681 1.400
C -0.321 2.788 -2.073
O -2.253 -0.097 -1.057
O -1.239 -0.855 1.267
H -0.496 3.840 -2.248

Structure: c1ccc(O[C@@H]2C[N@]2Oc2ccccc2)cc1

30
C11H14O5
C -0.024 -2.692 -0.040
C -0.633 1.915 0.909
H -1.182 4.283 0.617
C 2.041 -1.937 0.957
C 0.474 -5.204 1.062
H 1.332 1.254 -1.580
O -0.948 5.228 -1.638
O 1.393 -4.154 1.291
C 1.107 -2.952 0.725
C 1.842 -0.680 0.420
H -0.688 5.335 -2.561
C -0.210 -1.412 -0.568
H 0.868 -6.068 1.585
C 0.711 -0.398 -0.356
H 2.912 -2.163 1.555
H -0.513 -4.958 1.457
H -1.097 -1.209 -1.156
C -1.787 3.693 -0.075
H -2.808 4.076 -0.041
O -1.219 3.123 -2.366
H -0.761 -3.457 -0.228
H -0.414 1.014 -1.518
H -0.408 2.560 1.761
H 2.565 0.103 0.605
O 0.481 1.990 0.079
H -0.829 0.894 1.234
C -1.279 3.930 -1.481
C 0.504 0.972 -0.933
O -1.822 2.341 0.285
H 0.391 -5.429 -0.003

Structure: COc1ccc(COCOCC(=O)O)cc1

33
C14H16O3
O -1.843 0.738 1.192
H 1.474 0.606 -2.563
C -1.694 0.859 -0.177
H -1.877 0.003 3.704
C -1.435 1.134 -2.923
C -2.239 -0.105 -1.014
C -0.904 2.099 -2.074
H 0.191 0.632 1.498
C -0.936 0.364 3.308
C -0.010 0.917 4.087
C 2.323 -0.067 -2.541
C -2.104 0.036 -2.391
H 3.241 0.298 -2.985
C 1.328 -1.191 -0.473
C -0.743 0.166 1.841
H 0.924 1.275 3.675
H -0.633 2.709 -0.019
C -1.031 1.964 -0.695
H 2.533 -2.053 1.006
H 0.265 -2.903 1.940
H 3.369 -1.449 -1.197
O 2.014 -1.429 -2.828
C 2.390 -1.081 -1.486
H -2.516 -0.716 -3.048
H -2.742 -0.954 -0.576
C 0.499 -1.846 1.809
H 0.342 -0.848 -0.763
H -1.332 1.237 -3.994
H -0.395 2.961 -2.483
C 1.543 -1.693 0.742
H -0.162 1.036 5.150
O -0.729 -1.210 1.508
H 0.889 -1.488 2.768

Structure: C=C[C@@H](OC/C=C/[C@@H]1CO1)Oc1ccccc1